Conformers, calculated (isolated molecules, atoms numbered as in the SMILES, hydrogens last, ±0.1 kcal/mol):

**CC(C)[C@@H]1CCC[C@H](S(C)(=O)=O)O1**

conformer: shape, ΔE (kcal/mol)
- 1: C1-C2-C4-C5 180°; C7-C8-S9-C10 -173°; C2 on C4 equatorial; S9 on C8 equatorial, 0.00
- 2: C1-C2-C4-C5 62°; C7-C8-S9-C10 -173°; C2 on C4 equatorial; S9 on C8 equatorial, 0.14
- 3: C1-C2-C4-C5 -179°; C7-C8-S9-C10 -72°; C2 on C4 equatorial; S9 on C8 equatorial, 0.59
- 4: C1-C2-C4-C5 -172°; C7-C8-S9-C10 -72°; C2 on C4 equatorial; S9 on C8 equatorial, 0.88
- 5: C1-C2-C4-C5 -57°; C7-C8-S9-C10 -171°, 3.91

**CS[C@@]12CCCN(COc3ncc(N)nn3)[C@H]1N[C@@H](CCO)C2**

- 1: C1-S2-C3-C4 76°; C6-N7-C8-O9 85°; N7-C8-O9-C10 70°; C8-O9-C10-N11 -170°; C12-C13-N14-H36 -36°; S2 on C3 axial; C23 on C3 equatorial; C8 on N7 equatorial; N18 on C17 equatorial; hydrogen bond O22-H···N18 2.08 Å, 0.00
- 2: C1-S2-C3-C4 78°; C6-N7-C8-O9 -61°; N7-C8-O9-C10 -173°; C8-O9-C10-N11 -5°; C12-C13-N14-H36 167°; S2 on C3 axial; C23 on C3 equatorial; C8 on N7 equatorial; N18 on C17 equatorial, 3.53
- 3: C1-S2-C3-C4 79°; C6-N7-C8-O9 -63°; N7-C8-O9-C10 98°; C8-O9-C10-N11 15°; C12-C13-N14-H36 36°; S2 on C3 axial; C23 on C3 equatorial; C8 on N7 equatorial; N18 on C17 equatorial, 4.10
- 4: C1-S2-C3-C4 -92°; C6-N7-C8-O9 -65°; N7-C8-O9-C10 101°; C8-O9-C10-N11 -178°; C12-C13-N14-H36 35°; S2 on C3 axial; C23 on C3 equatorial; C8 on N7 equatorial; N18 on C17 equatorial, 4.98
- 5: C1-S2-C3-C4 -81°; C6-N7-C8-O9 76°; N7-C8-O9-C10 77°; C8-O9-C10-N11 -173°; C12-C13-N14-H36 -35°; S2 on C3 axial; C23 on C3 equatorial; C8 on N7 equatorial; N18 on C17 equatorial, 5.14

**CS[C@@]12CCCN(COc3ncc(N)nn3)[C@H]1N[C@H](CCO)C2**

- 1: C1-S2-C3-C4 -82°; C6-N7-C8-O9 -61°; N7-C8-O9-C10 -108°; C8-O9-C10-N11 -47°; C12-C13-N14-H36 40°; S2 on C3 axial; C23 on C3 equatorial; C8 on N7 equatorial; N18 on C17 equatorial; hydrogen bond O22-H···N18 1.95 Å, 0.00
- 2: C1-S2-C3-C4 79°; C6-N7-C8-O9 -63°; N7-C8-O9-C10 -174°; C8-O9-C10-N11 174°; C12-C13-N14-H36 167°; S2 on C3 axial; C23 on C3 equatorial; C8 on N7 equatorial; N18 on C17 equatorial, 2.96
- 3: C1-S2-C3-C4 -69°; C6-N7-C8-O9 -42°; N7-C8-O9-C10 -95°; C8-O9-C10-N11 180°; C12-C13-N14-H36 33°; S2 on C3 axial; C23 on C3 equatorial; C8 on N7 equatorial; N18 on C17 equatorial; hydrogen bond O22-H···N15 2.01 Å, 4.03
- 4: C1-S2-C3-C4 80°; C6-N7-C8-O9 -63°; N7-C8-O9-C10 -173°; C8-O9-C10-N11 -6°; C12-C13-N14-H36 167°; S2 on C3 axial; C23 on C3 equatorial; C8 on N7 equatorial; N18 on C17 equatorial, 5.32
- 5: C1-S2-C3-C4 -63°; C6-N7-C8-O9 81°; N7-C8-O9-C10 -106°; C8-O9-C10-N11 -176°; C12-C13-N14-H36 35°; S2 on C3 axial; C23 on C3 equatorial; C8 on N7 equatorial; N18 on C17 equatorial; hydrogen bond O22-H···N18 1.96 Å, 6.00

**C=CC(O)(O)CC#N**

- 1: C1-C2-C3-O4 2°; C2-C3-O4-H12 179°; C2-C3-O5-H13 -60°; C2-C3-C6-C7 176°, 0.00
- 2: C1-C2-C3-O4 -120°; C2-C3-O4-H12 47°; C2-C3-O5-H13 -166°; C2-C3-C6-C7 55°, 0.86
- 3: C1-C2-C3-O4 4°; C2-C3-O4-H12 175°; C2-C3-O5-H13 -53°; C2-C3-C6-C7 64°, 1.14
- 4: C1-C2-C3-O4 135°; C2-C3-O4-H12 178°; C2-C3-O5-H13 -60°; C2-C3-C6-C7 173°, 1.79
- 5: C1-C2-C3-O4 -3°; C2-C3-O4-H12 -76°; C2-C3-O5-H13 19°; C2-C3-C6-C7 53°, 2.00

**CO[C@@H]1C=C(C)C1**

- 1: C1-O2-C3-C4 176°, 0.00
- 2: C1-O2-C3-C4 41°, 0.92

**CN(C=O)Cc1nc(C#N)c(Cl)s1**

- 1: C1-N2-C3-O4 169°; C1-N2-C5-C6 -86°; N2-C5-C6-N7 103°, 0.00
- 2: C1-N2-C3-O4 3°; C1-N2-C5-C6 74°; N2-C5-C6-N7 83°, 3.97
- 3: C1-N2-C3-O4 2°; C1-N2-C5-C6 78°; N2-C5-C6-N7 95°, 4.02